Geometry and vibrations of FC(F)c1cc([C@@H]2CO2)[nH]n1, C6H6F2N2O, computed (isolated molecules, Å, at the energy minimum):

Frequencies (harmonic, cm-1): 32, 60, 106, 130, 178, 211, 369, 394, 455, 487, 591, 616, 677, 711, 736, 808, 823, 858, 899, 998, 1004, 1057, 1089, 1099, 1117, 1155, 1172, 1177, 1199, 1268, 1326, 1361, 1378, 1395, 1464, 1506, 1526, 1540, 1629, 3119, 3127, 3164, 3220, 3277, 3664
Zero-point energy: 77.4 kcal/mol
Entropy at 298.15 K (vibrations below 60 cm^-1 counted as 60): 409.2 J/(mol K)
Rotational constants (GHz): 3.404, 0.520, 0.506

17
FC(F)c1cc([C@@H]2CO2)[nH]n1 C6H6F2N2O
F -2.48 -2.68 1.01
C 0.45 0.03 -0.42
C 2.42 1.62 -0.67
C -0.02 -0.95 0.42
H 2.41 -0.51 -1.19
F -2.11 -1.34 2.68
H 3.50 1.70 -0.70
O 1.80 1.38 -1.93
H -0.61 1.58 -1.37
N -0.61 0.81 -0.73
H 0.53 -1.76 0.88
H 1.91 2.33 -0.03
C -1.39 -0.66 0.56
C 1.78 0.34 -0.96
H -3.41 -0.93 1.23
C -2.42 -1.37 1.36
N -1.75 0.41 -0.14